Computed heats of reaction (isolated molecules, 298.15 K, ±0.6 kcal/mol):

| reaction | reaction enthalpy (kcal/mol) | ΔG (kcal/mol) |
| --- | --- | --- |
| CNC1CCC1 + [H][H] → CCCCNC | -32.1 | -25.3 |
| COCC=CB(O)O + ClCl → OB(O)C=CCOCCl + Cl | -31.3 | -31.3 |
| ClC=CCl + Cl → ClCC(Cl)Cl | -13.2 | -3.0 |
| NCc1ncc(S)cn1 + C → CN + Cc1ncc(S)cn1 | 4.1 | 1.8 |
| NCCCP(=O)(O)O + ClCl → NCCC(Cl)P(=O)(O)O + Cl | -24.7 | -23.8 |